Isomers, computed (isolated molecules, 298.15 K):

**C15H18OSi (±0.7 kcal/mol)**

| isomer | ΔH relative to the lowest isomer listed (kcal/mol) |
| --- | --- |
| COc1ccc([SiH2]CCc2ccccc2)cc1 | 33.0 |
| COc1ccc(C[SiH2]c2ccc(C)cc2)cc1 | 29.9 |
| Cc1ccc([SiH2]OCCc2ccccc2)cc1 | 0.1 |
| c1ccc(CCO[SiH2]Cc2ccccc2)cc1 | 0.0 |

**C12H10F3NO2 (±0.3 kcal/mol)**

| isomer | ΔH relative to the lowest isomer listed (kcal/mol) |
| --- | --- |
| CC(=O)/C=N\C(=O)Cc1ccc(C(F)(F)F)cc1 | 2.3 |
| CC(=O)/C=N/C(=O)Cc1ccc(C(F)(F)F)cc1 | 0.0 |